**Calculated geometry and vibrations of COCNCCl, C3H8ClNO (gas phase, Å, at the energy minimum)**

14
COCNCCl
H -0.335 0.861 -1.681
C -0.315 -1.147 -1.421
Cl -2.058 -1.556 -1.854
O -0.012 -0.064 1.364
H 0.242 -1.340 -2.329
C -0.735 0.492 0.304
N -0.126 0.174 -0.973
H -0.776 1.582 0.386
H -0.053 -1.851 -0.640
H 1.092 1.628 1.810
H 1.715 0.072 2.401
H 1.867 0.495 0.680
H -1.742 0.081 0.388
C 1.236 0.572 1.565

Vibrational wavenumbers, cm⁻¹: 52, 101, 150, 203, 245, 399, 460, 571, 626, 702, 931, 959, 1006, 1120, 1175, 1185, 1195, 1221, 1280, 1318, 1349, 1431, 1474, 1491, 1497, 1514, 1522, 1525, 3010, 3018, 3081, 3087, 3121, 3151, 3196, 3584
Zero-point energy: 74.3 kcal/mol
Entropy at 298.15 K (vibrations below 60 cm^-1 counted as 60): 358.9 J/(mol K)
Rotational constants (GHz): 8.107, 1.229, 1.192